**Electron affinities of radicals (calculated, gas phase, 298.15 K, ±1.9 kJ/mol)**

radical: anion | electron affinity (kJ/mol)
CC(C[O])C1CCC1: CC(C[O-])C1CCC1 | 184
[CH2]C(=O)NC=[N+](C)[O-]: [CH2-]C(=O)NC=[N+](C)[O-] | 212
[NH]C(=O)CCBr: [NH-]C(=O)CCBr | 307